# Computed enthalpies of homolysis of O=CC=CC(O)O (isolated molecules, 298.15 K, some bonds left out, machine-learned potential, ±1.8 kJ/mol)

bond	radicals formed	enthalpy of homolysis (kJ/mol)
C-H	O=CC=[C]C(O)O + [H]	464
C-H	O=C[C]=CC(O)O + [H]	459
O-H	[O]C(O)C=CC=O + [H]	448
C-C	[CH]=CC=O + O[CH]O	425
C-C	[CH]=O + [CH]=CC(O)O	407
C-H	O=[C]C=CC(O)O + [H]	379
C-O	O=CC=C[CH]O + [OH]	296